Calculated electron affinities of radicals (isolated molecules, 298.15 K, ±1.9 kJ/mol):

radical: anion; electron affinity (kJ/mol)
[O]N=Cc1nc[nH]n1: [O-]N=Cc1nc[nH]n1; 168
ON=CC1=N[N]C=N1: ON=Cc1nc[n-]n1; 379